Bonds broken and formed, computed (gas phase, 298.15 K, bond dissociation enthalpies in kJ/mol, ±2 kJ/mol):

CCC(=O)OCC(C)C + hydrogen bromide (Br) -> bromoethane (CCBr) + CC(C)COC=O: ΔH 44.0 kJ/mol
  broken: C-C in CCC(=O)OCC(C)C 389.3, Br-H in hydrogen bromide (Br) 364.7
  formed: C-Br in bromoethane (CCBr) 296.5, C-H in CC(C)COC=O 413.5

CC(=O)C(O)C(C)=O + hydrogen ([H][H]) -> acetaldehyde (CC=O) + CC(=O)CO: ΔH -3.6 kJ/mol
  broken: C-C in CC(=O)C(O)C(C)=O 272.3, H-H in hydrogen ([H][H]) 435.4
  formed: C-H in acetaldehyde (CC=O) 372.9, C-H in CC(=O)CO 338.4

C=CC=NC(F)F + chloromethane (CCl) -> CC(F)F + C=CC=NCl: ΔH 67.0 kJ/mol
  broken: C-N in C=CC=NC(F)F 356.5, C-Cl in chloromethane (CCl) 349.7
  formed: C-C in CC(F)F 406.2, N-Cl in C=CC=NCl 233.0